Conformers (calculated, gas phase, atoms numbered as in the SMILES, hydrogens last, from a machine-learned potential, ±0.1 kcal/mol):

NN[C@@H](CC[C@@H]1CCC[C@@H]1S(N)(=O)=O)c1cnncn1

conformer: shape | relative energy (kcal/mol)
1: H21-N1-N2-C3 -149°; N1-N2-C3-C4 -178°; N2-C3-C4-C5 -177°; C3-C4-C5-C6 176°; C4-C5-C6-C7 -151°; hydrogen bond N12-H···N20 2.28 Å | 0.00
2: H21-N1-N2-C3 166°; N1-N2-C3-C4 -58°; N2-C3-C4-C5 -60°; C3-C4-C5-C6 -177°; C4-C5-C6-C7 34°; hydrogen bond N1-H···N20 2.28 Å | 0.45
3: H21-N1-N2-C3 89°; N1-N2-C3-C4 163°; N2-C3-C4-C5 57°; C3-C4-C5-C6 177°; C4-C5-C6-C7 -65° | 0.64
4: H21-N1-N2-C3 -31°; N1-N2-C3-C4 167°; N2-C3-C4-C5 -178°; C3-C4-C5-C6 161°; C4-C5-C6-C7 37° | 1.07
5: H21-N1-N2-C3 157°; N1-N2-C3-C4 173°; N2-C3-C4-C5 179°; C3-C4-C5-C6 -175°; C4-C5-C6-C7 -73° | 1.54

NN[C@@H](CC[C@H]1CCC[C@@H]1S(N)(=O)=O)c1cnncn1

1: H21-N1-N2-C3 31°; N1-N2-C3-C4 170°; N2-C3-C4-C5 59°; C3-C4-C5-C6 79°; C4-C5-C6-C7 72°; hydrogen bond N12-H···N17 2.21 Å | 0.00
2: H21-N1-N2-C3 78°; N1-N2-C3-C4 152°; N2-C3-C4-C5 -78°; C3-C4-C5-C6 85°; C4-C5-C6-C7 104°; hydrogen bond N2-H···O14 2.21 Å | 2.90
3: H21-N1-N2-C3 159°; N1-N2-C3-C4 -50°; N2-C3-C4-C5 -158°; C3-C4-C5-C6 73°; C4-C5-C6-C7 68° | 3.12
4: H21-N1-N2-C3 87°; N1-N2-C3-C4 -60°; N2-C3-C4-C5 -55°; C3-C4-C5-C6 177°; C4-C5-C6-C7 65°; hydrogen bond N1-H···N20 2.25 Å | 3.70
5: H21-N1-N2-C3 -84°; N1-N2-C3-C4 180°; N2-C3-C4-C5 -175°; C3-C4-C5-C6 175°; C4-C5-C6-C7 64° | 4.27